Calculated geometry (isolated molecules, Å, at the energy minimum)

C=C[C@H]1C[C@](C(=O)O)([C@@H](CN)C(C)C)CCN1, C13H24N2O2:

41
C13H24N2O2
H -1.5616 3.3156 0.7772
H -0.1048 1.3299 -1.8564
C 1.8398 0.3942 -1.9467
C 2.1892 -1.3120 -0.2313
C -1.1641 0.5908 0.5806
H 3.5923 -0.5482 -1.5135
C -2.2740 -0.3416 1.0959
C 1.0485 -0.7727 0.6154
H -1.4978 -2.2215 1.2733
H 0.6826 0.0191 -3.7817
H -2.9326 0.2583 1.7265
H -1.1753 3.4867 2.4929
H -0.0242 1.7219 3.7178
O -1.4698 -0.6556 -2.0878
H -1.4464 0.7085 3.4884
C -0.6281 1.5592 1.6640
C -1.5300 2.7908 1.7325
C 1.9640 -1.6025 -3.5071
H -1.9026 -1.4048 -2.5169
H 1.6479 -2.1005 -4.4120
H 2.7172 -2.0993 -2.9104
H 2.9687 -1.7017 0.4229
H 0.1340 0.0754 3.0854
H 2.3386 1.2814 -2.3509
H 0.6305 -1.5636 1.2320
H -2.5734 -1.8524 2.4286
C -0.0393 -0.1225 -0.2461
H 1.8220 -2.1433 -0.8418
O -0.7557 -2.3683 -0.8516
H 0.3589 1.9045 1.3484
H -2.8834 -0.6546 0.2397
H -1.6705 1.2215 -0.1586
C -0.7475 -1.1826 -1.0748
N 2.7729 -0.2253 -1.0169
C 0.6295 0.9183 -1.1641
H 1.4530 -0.0072 1.2777
C -0.4768 0.9725 3.0666
N -1.8042 -1.4792 1.8894
H -2.5521 2.5103 1.9957
H 0.9845 1.7330 -0.5335
C 1.4401 -0.4324 -3.1487

Rotational constants (GHz): 0.752, 0.359, 0.324

C=C[C@H]1C[C@@](C(=O)O)([C@@H](CN)C(C)C)CCN1, C13H24N2O2:

41
C13H24N2O2
H 1.5405 1.4764 3.1535
H -1.9607 3.7169 -0.3663
H -0.8801 -1.7639 -3.8232
N 1.0996 -2.9029 0.7058
H 1.8221 -2.5438 -1.2697
H 0.2165 -0.4251 -3.4714
H 1.9039 -3.3323 1.1427
C -0.3689 1.3631 -0.1901
H 2.4469 -1.5055 -0.0097
C -0.0963 -1.4182 -3.1492
H -0.1280 -2.0877 1.6371
H 0.6758 4.8419 0.7156
C 1.1336 0.2543 1.4368
H -1.5418 -2.8193 -0.3281
N 0.4549 2.5659 1.7538
H 0.7557 -2.0920 -3.2631
C -1.0245 3.7187 0.1815
H -1.5835 2.0931 1.4073
H -0.4573 -3.5599 -1.5271
C -1.1849 -2.7622 -1.3547
H -1.4036 -0.6720 -1.6443
C 0.0229 -0.0010 0.4039
C -1.2142 -0.6133 1.0825
H 1.4080 -0.6609 1.9598
C 0.7266 1.3138 2.4474
C 1.5420 -1.9934 -0.3668
C -0.6906 2.4267 0.8623
H -0.1420 0.9534 3.0196
H 0.4768 1.7332 -0.7752
H 1.1386 -0.2178 -1.3651
H -0.5804 5.7071 -0.3339
O -1.0079 -1.6856 1.8519
H 0.5375 -3.6544 0.3291
H -2.0336 -2.9675 -2.0065
C 0.5346 -0.9052 -0.7628
O -2.3244 -0.1619 0.9507
C -0.5909 -1.3983 -1.7053
H 2.0165 0.6156 0.9026
H 0.2555 3.2926 2.4301
H -1.2256 1.2550 -0.8537
C -0.2694 4.8164 0.1924

Rotational constants (GHz): 0.731, 0.333, 0.298

CCOc1ccnc(CO[C@H]2CN[C@H]3SCN[C@]32Br)c1, C13H18BrN3O2S:

38
C13H18BrN3O2S
H 1.5374 4.2030 -4.2469
S -3.7569 -3.2361 -0.1032
O -0.7629 -0.8618 1.8225
H 0.7071 -1.5893 0.5626
C 0.6019 1.1681 0.4142
C 1.6972 3.3142 -2.3081
C 1.0511 0.7703 1.6601
H -0.2262 0.3657 3.3227
H -0.3221 0.7954 -0.0058
H 0.0380 -3.1396 2.7167
C 2.5678 2.5309 0.2426
H 0.9614 -0.8911 2.9853
Br -0.3569 -2.2980 -1.8998
C -0.2664 -1.8754 0.9590
C -0.2780 -3.2270 1.6797
H 2.6866 2.8802 -2.4710
H -1.5929 -4.2576 -0.4296
H 3.2163 3.2246 -0.2674
C -1.2974 -2.0892 -0.1736
N 2.1940 1.1998 2.2168
O 0.9103 2.4175 -1.5285
C 0.2646 -0.1870 2.5228
H -2.2554 -3.1462 2.1659
N -1.6543 -3.7154 1.5779
H 1.8172 4.2563 -1.7679
H -3.3845 -1.6655 -1.9084
H 0.3824 -3.9302 1.1685
C 2.9132 2.0647 1.5080
C 1.3814 2.0664 -0.3172
C -3.4767 -1.5627 -0.8296
C -1.9913 -3.4525 0.1840
N -2.2557 -1.0443 -0.2776
H 3.8309 2.4088 1.9681
H -2.3768 -0.6189 0.6334
H -4.3181 -0.9200 -0.5896
H -0.0136 3.9456 -3.4374
H 0.8548 2.5750 -4.1359
C 0.9725 3.5215 -3.6132

Rotational constants (GHz): 0.382, 0.165, 0.135

C1CN[C@H]2CN[C@H]3CC[C@]32C1, C9H16N2:

27
C9H16N2
H -0.1432 -2.9123 1.5274
C -1.7014 0.0629 0.0374
H -2.0835 0.0564 -0.9882
H 2.4705 -0.2983 -0.0480
C 1.8700 -0.3119 -0.9592
H -0.6415 3.3645 0.3210
N 0.6564 1.7945 -0.1399
C 0.2677 -0.7366 1.4886
H 1.2933 2.4009 -0.6414
H -0.5165 -2.5250 -0.8828
C 0.5452 -2.2009 1.0749
H 1.1135 -1.7320 -2.1947
H -1.0435 2.5310 -1.1870
C 0.1912 -1.8635 -0.3866
C 0.5911 0.4924 -0.7699
C -0.6867 2.3858 -0.1555
H 2.4941 0.0322 -1.7824
H -1.4140 1.4724 1.6397
H -2.6775 1.9455 0.5112
N 1.3910 -1.6807 -1.2224
H 0.1091 0.5567 -1.7652
H 1.5647 -2.5592 1.2049
C -1.6855 1.4971 0.5825
H 1.1474 -0.1543 1.7549
H -0.4747 -0.6141 2.2765
H -2.3619 -0.5642 0.6400
C -0.2750 -0.4395 0.0641

Rotational constants (GHz): 1.935, 1.069, 0.858

C1CN[C@H]2CN[C@@H]3CC[C@]32C1, C9H16N2:

27
C9H16N2
C -1.6076 1.0999 -1.0483
H 0.6090 -1.5576 2.2922
H 0.1125 -0.7902 -2.3966
H 0.3742 1.3857 -1.8824
H 0.3740 -2.1342 -1.2510
H -2.0072 -1.1869 0.6953
H 2.8301 -1.4801 -1.4875
H -1.7945 0.3060 -1.7766
H 2.3288 0.2194 -1.7353
C 1.6495 -0.5809 0.2259
C 0.5612 -1.0808 -1.4496
H -2.0277 2.0146 -1.4715
C 2.0899 -0.7215 -1.2451
H 2.6700 -0.4052 2.0208
N -1.8472 -0.2800 1.1203
H -0.3969 1.0858 1.3161
C 0.3035 -0.0956 -0.2309
H 1.4464 -1.6455 0.4466
C -0.4295 0.0095 1.1249
C -2.4035 0.7743 0.2427
C -0.0694 1.2352 -0.8966
H -3.4231 0.5024 -0.0297
N 1.8845 0.0187 1.5402
H 0.1963 2.0932 -0.2780
H 0.4400 0.0048 3.1325
H -2.4637 1.6767 0.8548
C 0.6003 -0.4677 2.1667

Rotational constants (GHz): 1.699, 1.141, 0.826

C1CN[C@H]2CN[C@@H]3CC[C@@]32C1, C9H16N2:

27
C9H16N2
N 1.4549 0.6242 -1.2523
C -0.5563 0.0858 0.1758
H 0.3901 -1.3538 1.6950
H 1.0297 2.6372 -0.9878
C -0.1830 -1.3225 0.7695
C -0.2726 1.3256 1.0045
H -0.8168 -1.7633 -1.8829
H -1.9688 -2.5737 0.3848
H 2.0929 -0.0676 -0.8757
C 0.1567 -1.4122 -1.5385
H -0.6070 1.1620 2.0325
H 1.8114 0.9714 1.4441
H -0.8780 2.1486 0.6081
C 0.0959 0.0834 -1.2133
C -1.6853 -1.6541 0.8930
C 1.6251 1.8604 -0.4989
H -2.0339 -1.6972 1.9228
C -2.0490 -0.3329 0.1755
N 0.4868 -2.0938 -0.2775
H 1.4871 -2.0652 -0.1290
H 2.6698 2.1619 -0.5749
H -2.4747 -0.4594 -0.8202
H 0.8911 -1.6382 -2.3094
H 1.3509 2.6692 1.4898
C 1.1926 1.7307 0.9552
H -2.6932 0.3380 0.7425
H -0.5163 0.6355 -1.9323

Rotational constants (GHz): 1.832, 1.120, 0.880